Molecules in contact (computed, gas phase, best geometry found, against the relaxed molecules far apart, machine-learned potential, ±0.004 eV)

pair: energy gained on contact (eV), closest contact
[SiH3][C@@H]1C=CCC1 with acetylene (C#C): 0.094, H···H 2.57 Å
CCC(O)=C=O with ethane (CC): 0.120, H···H 2.19 Å
acetylene (C#C) with toluene (Cc1ccccc1): 0.138, H···C 2.81 Å
COC(=O)[SiH2]C with fluoromethane (CF): 0.168, O···H 2.41 Å
CO/C=C/CO with hydrogen cyanide (C#N): 0.184, O···H 2.04 Å
[O-][N+]#CCl with acetaldehyde (CC=O): 0.201, O···H 2.78 Å
Cc1ccon1 with fluorobenzene (Fc1ccccc1): 0.207, H···H 2.78 Å
COC1=CCC1 with methyl formate (COC=O): 0.209, H···O 2.63 Å
C[P@@H]CCl with trimethylamine (CN(C)C): 0.219, H···N 2.36 Å
dimethyl sulfide (CSC) with glyoxal (O=CC=O): 0.255, H···O 2.50 Å
C=CCC#N with pyrrole (c1cc[nH]c1): 0.283, N···H 2.20 Å
hydrosulfide ([SH-]) with formamide (NC=O): 0.952, S···H 2.18 Å

20
[SiH3][C@@H]1C=CCC1 and C#C, energy gained on contact 0.094 eV
Si -0.602 2.635 -0.309
C -0.107 0.851 -0.021
C 1.037 0.390 -0.889
C 0.793 -0.790 -1.466
C -0.546 -1.348 -1.066
C -1.237 -0.150 -0.381
H -1.746 2.992 0.555
H 0.520 3.552 -0.017
H -1.004 2.802 -1.722
H 0.175 0.751 1.034
H 1.955 0.951 -1.000
H 1.485 -1.313 -2.111
H -1.117 -1.718 -1.917
H -0.418 -2.190 -0.379
H -1.813 -0.443 0.494
H -1.931 0.309 -1.089
C 1.304 -1.678 2.010
C 0.974 -1.967 3.131
H 1.589 -1.414 1.019
H 0.689 -2.223 4.121

20
CCC(O)=C=O and CC, energy gained on contact 0.120 eV
C -1.964 0.297 -0.757
C -1.894 -1.083 -0.111
C -0.789 -1.191 0.892
O -0.836 -0.416 2.048
C 0.203 -2.054 0.765
O 1.081 -2.814 0.634
H -2.807 0.361 -1.444
H -2.094 1.070 -0.000
H -1.051 0.512 -1.313
H -1.755 -1.850 -0.875
H -2.838 -1.303 0.393
H -0.370 0.406 1.876
C 1.685 1.318 0.401
C 2.092 0.697 -0.928
H 1.810 0.608 1.219
H 2.289 2.194 0.632
H 0.643 1.641 0.375
H 1.964 1.403 -1.747
H 1.493 -0.186 -1.148
H 3.137 0.391 -0.912

19
C#C and Cc1ccccc1, energy gained on contact 0.138 eV
C -3.088 0.893 1.475
C -2.355 0.121 0.913
H -3.738 1.572 1.969
H -1.701 -0.556 0.416
C 1.228 1.917 0.364
C 0.920 0.526 -0.110
C 0.365 0.308 -1.371
C 0.022 -0.972 -1.790
C 0.232 -2.061 -0.950
C 0.796 -1.858 0.306
C 1.137 -0.575 0.718
H 1.503 2.564 -0.467
H 2.043 1.916 1.085
H 0.353 2.352 0.849
H 0.192 1.152 -2.027
H -0.411 -1.120 -2.769
H -0.034 -3.058 -1.273
H 0.969 -2.698 0.964
H 1.568 -0.423 1.699